## Reaction thermochemistry, computed (gas phase, 298.15 K, ±3 kJ/mol)

reaction: heat of reaction (kJ/mol) | Gibbs energy of reaction (kJ/mol)
Fc1ccc(S)cc1 + ClCl → Fc1ccc(S)c(Cl)c1 + Cl: -120.2 | -116.8
Fc1ccc(S)cc1 + O[N+](=O)[O-] → O=[N+]([O-])c1cc(S)ccc1F + O: -95.2 | -88.6
NCCCCCCS + C → CCCCCS + CCN: 10.0 | 1.5
NCCCCCCS + ClCl → NCC(Cl)CCCCS + Cl: -138.2 | -134.3